## Computed bond strengths (isolated molecules, 298.15 K, some bonds left out, machine-learned potential, ±0.5 kcal/mol)

### CC#CCOOC(C)=O

bond: radicals formed; bond dissociation enthalpy (kcal/mol)
C-C: methyl radical ([CH3]) + [C]#CCOOC(C)=O; 126.3
C-O: [CH2]C#CC + CC(=O)O[O]; 61.6
O-O: CC#CC[O] + CC([O])=O; 36.2
C-O: CC#CCO[O] + acetyl radical (C[C]=O); 77.7
C-H: [CH2]C#CCOOC(C)=O + hydrogen atom ([H]); 91.4
C-H: [CH2]C(=O)OOCC#CC + hydrogen atom ([H]); 98.9

### CC(=O)NCNS(=O)(=O)Cc1ccccc1

C-C: methyl radical ([CH3]) + O=[C]NCNS(=O)(=O)Cc1ccccc1; 90.3
C-N: acetyl radical (C[C]=O) + [NH]CNS(=O)(=O)Cc1ccccc1; 100.6
C-N: CC([NH])=O + [CH2]NS(=O)(=O)Cc1ccccc1; 97.8
C-N: [CH2]NC(C)=O + [NH]S(=O)(=O)Cc1ccccc1; 88.9
N-S: CC(=O)NC[NH] + O=[S](=O)Cc1ccccc1; 79.1
C-S: CC(=O)NCN[S](=O)=O + benzyl radical ([CH2]c1ccccc1); 65.1
C-C: [CH2]S(=O)(=O)NCNC(C)=O + phenyl radical ([c]1ccccc1); 107.3
C-H: [CH2]C(=O)NCNS(=O)(=O)Cc1ccccc1 + hydrogen atom ([H]); 98.4
N-H: CC(=O)[N]CNS(=O)(=O)Cc1ccccc1 + hydrogen atom ([H]); 110.0
C-H: CC(=O)N[CH]NS(=O)(=O)Cc1ccccc1 + hydrogen atom ([H]); 94.4
N-H: CC(=O)NC[N]S(=O)(=O)Cc1ccccc1 + hydrogen atom ([H]); 107.4
C-H: CC(=O)NCNS(=O)(=O)[CH]c1ccccc1 + hydrogen atom ([H]); 91.7
C-H: CC(=O)NCNS(=O)(=O)Cc1[c]cccc1 + hydrogen atom ([H]); 113.5
C-H: CC(=O)NCNS(=O)(=O)Cc1c[c]ccc1 + hydrogen atom ([H]); 112.9
C-H: CC(=O)NCNS(=O)(=O)Cc1cc[c]cc1 + hydrogen atom ([H]); 113.0

### COC(=O)c1c[nH]c(C(=O)OC)n1

C-O: methyl radical ([CH3]) + COC(=O)c1nc(C([O])=O)c[nH]1; 88.2
C-O: methoxy radical (C[O]) + COC(=O)c1nc([C]=O)c[nH]1; 100.5
C-C: CO[C]=O + COC(=O)c1n[c]c[nH]1; 111.7
C-C: COC(=O)c1c[nH][c]n1 + CO[C]=O; 111.9
C-O: COC(=O)c1c[nH]c([C]=O)n1 + methoxy radical (C[O]); 101.9
C-O: COC(=O)c1c[nH]c(C([O])=O)n1 + methyl radical ([CH3]); 90.6
C-H: [CH2]OC(=O)c1c[nH]c(C(=O)OC)n1 + hydrogen atom ([H]); 99.1
C-H: COC(=O)c1[c][nH]c(C(=O)OC)n1 + hydrogen atom ([H]); 121.8
N-H: COC(=O)C1=C[N]C(C(=O)OC)=N1 + hydrogen atom ([H]); 104.3
C-H: [CH2]OC(=O)c1nc(C(=O)OC)c[nH]1 + hydrogen atom ([H]); 99.6

### O=CCC=Cc1cccc(S)c1

C-C: formyl radical ([CH]=O) + [CH2]C=Cc1cccc(S)c1; 64.0
C-C: [CH2]C=O + [CH]=Cc1cccc(S)c1; 93.6
C-C: [CH]=CCC=O + Sc1c[c]ccc1; 116.7
C-S: O=CCC=Cc1c[c]ccc1 + sulfanyl radical ([SH]); 87.7
C-H: O=[C]CC=Cc1cccc(S)c1 + hydrogen atom ([H]); 89.1
C-H: O=C[CH]C=Cc1cccc(S)c1 + hydrogen atom ([H]); 75.9
C-H: O=CC[C]=Cc1cccc(S)c1 + hydrogen atom ([H]); 109.2
C-H: O=CCC=[C]c1cccc(S)c1 + hydrogen atom ([H]); 104.3
C-H: O=CCC=Cc1[c]ccc(S)c1 + hydrogen atom ([H]); 113.0
C-H: O=CCC=Cc1c[c]cc(S)c1 + hydrogen atom ([H]); 112.6
C-H: O=CCC=Cc1cc[c]c(S)c1 + hydrogen atom ([H]); 113.2
S-H: O=CCC=Cc1cccc([S])c1 + hydrogen atom ([H]); 80.4
C-H: O=CCC=Cc1[c]c(S)ccc1 + hydrogen atom ([H]); 111.9

### N#Cc1ncc(CO)cn1

C-C: [C]#N + OCc1cn[c]nc1; 125.2
C-C: N#Cc1nc[c]cn1 + [CH2]O; 101.2
C-O: [CH2]c1cnc(C#N)nc1 + hydroxyl radical ([OH]); 80.3
C-H: N#Cc1n[c]c(CO)cn1 + hydrogen atom ([H]); 106.9
C-H: N#Cc1ncc([CH]O)cn1 + hydrogen atom ([H]); 81.2
O-H: N#Cc1ncc(C[O])cn1 + hydrogen atom ([H]); 106.0

### CC(=O)CNOC(C)=O

C-C: methyl radical ([CH3]) + CC(=O)ONC[C]=O; 84.9
C-C: acetyl radical (C[C]=O) + [CH2]NOC(C)=O; 78.8
C-N: [CH2]C(C)=O + CC(=O)O[NH]; 68.7
N-O: CC(=O)C[NH] + CC([O])=O; 55.7
C-O: CC(=O)CN[O] + acetyl radical (C[C]=O); 68.8
C-C: CC(=O)CNO[C]=O + methyl radical ([CH3]); 93.8
C-H: [CH2]C(=O)CNOC(C)=O + hydrogen atom ([H]); 96.0
C-H: CC(=O)[CH]NOC(C)=O + hydrogen atom ([H]); 83.7
N-H: CC(=O)C[N]OC(C)=O + hydrogen atom ([H]); 89.4
C-H: [CH2]C(=O)ONCC(C)=O + hydrogen atom ([H]); 98.7